# Calculated conformers (isolated molecules, atoms numbered as in the SMILES, hydrogens last, ±0.4 kJ/mol)

## Cc1cnnc2c([Si@](C)(CN(C)C)C[N+](=O)[O-])c(CC#N)cnc12

| conformer | shape | ΔE (kJ/mol) |
| --- | --- | --- |
| 1 | C6-C7-Si8-C9 176°; C7-Si8-C10-N11 28°; Si8-C10-N11-C12 -165°; C7-Si8-C14-N15 -82°; Si8-C14-N15-O16 64° | 0.0 |
| 2 | C6-C7-Si8-C9 -63°; C7-Si8-C10-N11 -177°; Si8-C10-N11-C12 -104°; C7-Si8-C14-N15 43°; Si8-C14-N15-O16 74° | 2.5 |
| 3 | C6-C7-Si8-C9 -173°; C7-Si8-C10-N11 45°; Si8-C10-N11-C12 -153°; C7-Si8-C14-N15 -139°; Si8-C14-N15-O16 96° | 6.1 |
| 4 | C6-C7-Si8-C9 -167°; C7-Si8-C10-N11 57°; Si8-C10-N11-C12 -95°; C7-Si8-C14-N15 -63°; Si8-C14-N15-O16 -99° | 11.9 |

## OC/C=C/[C@H](O)CCl

| conformer | shape | ΔE (kJ/mol) |
| --- | --- | --- |
| 1 | H9-O1-C2-C3 -66°; O1-C2-C3-C4 -7°; C3-C4-C5-O6 0°; C4-C5-O6-H15 -176°; C4-C5-C7-Cl8 -178° | 0.0 |
| 2 | H9-O1-C2-C3 57°; O1-C2-C3-C4 -121°; C3-C4-C5-O6 -132°; C4-C5-O6-H15 -172°; C4-C5-C7-Cl8 178° | 0.4 |
| 3 | H9-O1-C2-C3 55°; O1-C2-C3-C4 -118°; C3-C4-C5-O6 -4°; C4-C5-O6-H15 -69°; C4-C5-C7-Cl8 65° | 2.0 |
| 4 | H9-O1-C2-C3 63°; O1-C2-C3-C4 6°; C3-C4-C5-O6 -128°; C4-C5-O6-H15 -172°; C4-C5-C7-Cl8 178° | 3.1 |
| 5 | H9-O1-C2-C3 -180°; O1-C2-C3-C4 1°; C3-C4-C5-O6 -5°; C4-C5-O6-H15 -71°; C4-C5-C7-Cl8 67° | 3.7 |